Reaction enthalpies from bond strengths (calculated, gas phase, 298.15 K, bond dissociation enthalpies in kJ/mol, ±3 kJ/mol):

CSCNC(=O)c1cccc(C=O)c1 + O -> CSCNC(=O)O + O=Cc1ccccc1
Broken: C-C in CSCNC(=O)c1cccc(C=O)c1 425, O-H in O 496
Formed: C-O in CSCNC(=O)O 457, C-H in O=Cc1ccccc1 472
ΔH = 921 - 929 = -8 kJ/mol

NC(=O)c1ccccc1-c1ccccc1 + F -> Fc1ccccc1-c1ccccc1 + NC=O
Broken: C-C in NC(=O)c1ccccc1-c1ccccc1 413, F-H in F 570
Formed: C-F in Fc1ccccc1-c1ccccc1 524, C-H in NC=O 393
ΔH = 983 - 917 = 66 kJ/mol